**Reaction thermochemistry, computed (isolated molecules, 298.15 K, ±0.7 kcal/mol)**

| reaction | type | heat of reaction (kcal/mol) | ΔG (kcal/mol) | log10 K |
| --- | --- | --- | --- | --- |
| CSc1ccc(C(C)(C)C)nn1 + ClCl -> CSc1nnc(C(C)(C)C)cc1Cl + Cl | chlorination of the aromatic ring | -28.8 | -28.0 | 20.5 |
| CSc1ccc(C(C)(C)C)nn1 + ClCl -> CSc1cc(Cl)c(C(C)(C)C)nn1 + Cl | chlorination of the aromatic ring | -25.4 | -24.8 | 18.2 |
| CSc1ccc(C(C)(C)C)nn1 + O[N+](=O)[O-] -> CSc1nnc(C(C)(C)C)cc1[N+](=O)[O-] + O | nitration of the aromatic ring with nitric acid | -24.9 | -22.9 | 16.8 |
| CSc1ccc(C(C)(C)C)nn1 + ClCl -> CC(C)(C)c1ccc(SCCl)nn1 + Cl | chlorination of a saturated carbon | -25.5 | -24.6 | 18.0 |
| CSc1ccc(C(N)=O)nn1 + C -> CSc1ccc(C)nn1 + NC=O | exchange of groups with methane | 10.8 | 7.8 | -5.7 |
| CSc1ccc(C(N)=O)nn1 + OO -> CS(=O)c1ccc(C(N)=O)nn1 + O | oxidation of the sulfur atom with hydrogen peroxide | -47.1 | -45.6 | 33.4 |
| CSc1ccc(C(N)=O)nn1 + ClCl -> CSc1nnc(C(N)=O)cc1Cl + Cl | chlorination of the aromatic ring | -28.0 | -27.3 | 20.0 |
| CSc1ccc(C(N)=O)nn1 + O -> CSc1ccc(C(=O)O)nn1 + N | hydrolysis of the C(=O)-N bond | 4.1 | 4.5 | -3.3 |
| CSc1ccc(C)nn1 + O[N+](=O)[O-] -> CSc1nnc(C)cc1[N+](=O)[O-] + O | nitration of the aromatic ring with nitric acid | -21.0 | -20.1 | 14.7 |
| CSc1ccc(C)nn1 + ClCl -> CSc1nnc(C)cc1Cl + Cl | chlorination of the aromatic ring | -28.5 | -27.9 | 20.5 |
| CSc1ccc(C)nn1 + OO -> Cc1ccc(S(C)=O)nn1 + O | oxidation of the sulfur atom with hydrogen peroxide | -48.4 | -47.1 | 34.5 |
| CSc1ccc(C)nn1 + ClCl -> CSc1cc(Cl)c(C)nn1 + Cl | chlorination of the aromatic ring | -29.0 | -28.1 | 20.6 |
| CSc1ccc(C2CC2)nn1 + O[N+](=O)[O-] -> CSc1nnc(C2CC2)cc1[N+](=O)[O-] + O | nitration of the aromatic ring with nitric acid | -24.5 | -22.5 | 16.5 |
| CSc1ccc(C2CC2)nn1 + ClCl -> CSc1cc(Cl)c(C2CC2)nn1 + Cl | chlorination of the aromatic ring | -28.2 | -27.6 | 20.2 |
| CSc1ccc(C2CC2)nn1 + ClCl -> CSc1nnc(C2CC2)cc1Cl + Cl | chlorination of the aromatic ring | -28.6 | -27.8 | 20.4 |
| CSc1ccc(C2CC2)nn1 + OO -> CS(=O)c1ccc(C2CC2)nn1 + O | oxidation of the sulfur atom with hydrogen peroxide | -48.7 | -47.1 | 34.5 |
| CSc1ccc(C=O)nn1 + C#N -> CSc1ccc(C(O)C#N)nn1 | addition of hydrogen cyanide to the carbonyl group | -11.4 | -0.2 | 0.1 |
| CSc1ccc(C=O)nn1 + [H][H] -> CSc1ccc(CO)nn1 | hydrogenation of the C=O bond | -17.2 | -8.7 | 6.4 |
| CSc1ccc(C=O)nn1 + OO -> CSc1ccc(C(=O)O)nn1 + O | oxidation of the C(=O)-H group with hydrogen peroxide | -87.6 | -85.9 | 63.0 |
| CSc1ccc(C=O)nn1 + C -> C=O + CSc1ccc(C)nn1 | exchange of groups with methane | 10.4 | 8.6 | -6.3 |
| CSc1ccc(CN)nn1 + ClCl -> CSc1nnc(CN)cc1Cl + Cl | chlorination of the aromatic ring | -28.6 | -27.9 | 20.5 |
| CSc1ccc(CN)nn1 + ClCl -> CSc1cc(Cl)c(CN)nn1 + Cl | chlorination of the aromatic ring | -28.4 | -28.0 | 20.5 |
| CSc1ccc(CN)nn1 + OO -> CS(=O)c1ccc(CN)nn1 + O | oxidation of the sulfur atom with hydrogen peroxide | -48.3 | -46.9 | 34.4 |
| CSc1ccc(CN)nn1 + O[N+](=O)[O-] -> CSc1nnc(CN)cc1[N+](=O)[O-] + O | nitration of the aromatic ring with nitric acid | -24.3 | -22.4 | 16.4 |
| CSc1ccc(Cc2ccccc2)nn1 + ClCl -> CSc1nnc(Cc2ccccc2)cc1Cl + Cl | chlorination of the aromatic ring | -28.5 | -27.6 | 20.3 |
| CSc1ccc(Cc2ccccc2)nn1 + ClCl -> CSc1ccc(Cc2ccc(Cl)cc2)nn1 + Cl | chlorination of the aromatic ring | -29.3 | -28.7 | 21.0 |
| CSc1ccc(Cc2ccccc2)nn1 + O[N+](=O)[O-] -> CSc1ccc(Cc2cccc([N+](=O)[O-])c2)nn1 + O | nitration of the aromatic ring with nitric acid | -30.7 | -28.9 | 21.2 |
| CSc1ccc(Cc2ccccc2)nn1 + O[N+](=O)[O-] -> CSc1ccc(Cc2ccccc2[N+](=O)[O-])nn1 + O | nitration of the aromatic ring with nitric acid | -28.7 | -26.7 | 19.6 |
| CSc1ccc(Cl)nn1 + ClCl -> CSc1nnc(Cl)cc1Cl + Cl | chlorination of the aromatic ring | -27.8 | -27.1 | 19.9 |
| CSc1ccc(Cl)nn1 + ClCl -> CSc1cc(Cl)c(Cl)nn1 + Cl | chlorination of the aromatic ring | -26.4 | -25.9 | 19.0 |
| CSc1ccc(Cl)nn1 + O[N+](=O)[O-] -> CSc1nnc(Cl)cc1[N+](=O)[O-] + O | nitration of the aromatic ring with nitric acid | -19.3 | -18.3 | 13.4 |
| CSc1ccc(Cl)nn1 + O[N+](=O)[O-] -> CSc1cc([N+](=O)[O-])c(Cl)nn1 + O | nitration of the aromatic ring with nitric acid | -19.6 | -18.4 | 13.5 |